Calculated deprotonation enthalpies of O=C(NC(Cl)Cl)c1ccccc1 (isolated molecules, 298.15 K, from a machine-learned potential, ±0.5 kcal/mol)

ion formed	atom	deprotonation enthalpy (kcal/mol)
O=C([N-]C(Cl)Cl)c1ccccc1	N	333.4